**Deprotonation enthalpy by substituent, calculated (gas phase, 298.15 K, from a machine-learned potential, ±0.02 eV)**

| substituent | molecule | product | deprotonation enthalpy (eV) |
| --- | --- | --- | --- |
| 2-thienyl | COC(=O)CC(CO)c1cccs1 | COC(=O)[CH-]C(CO)c1cccs1 | 15.458 |
| fluoro | COC(=O)CC(F)CO | COC(=O)[CH-]C(F)CO | 15.360 |
| trimethylsilyl | COC(=O)CC(CO)[Si](C)(C)C | COC(=O)[CH-]C(CO)[Si](C)(C)C | 15.570 |
| carboxymethyl | COC(=O)CC(CO)CC(=O)O | COC(=O)[CH-]C(CO)CC(=O)O | 15.138 |
| H | COC(=O)CCCO | COC(=O)[CH-]CCO | 15.689 |
| allyl | C=CCC(CO)CC(=O)OC | C=CCC([CH-]C(=O)OC)CO | 15.567 |